# Proton affinities of CC(=O)CC(C)CCl (computed, isolated molecules, 298.15 K, from a machine-learned potential, ±1.9 kJ/mol)

ion formed: atom | proton affinity (kJ/mol)
- CC(=[OH+])CC(C)CCl: O | 846